## Computed conformers (gas phase, atoms numbered as in the SMILES, hydrogens last, machine-learned potential, ±0.4 kJ/mol)

### CCOC[C@H]1CCCOC1

{"conformer": "1", "shape": "C1-C2-O3-C4 -179°; C2-O3-C4-C5 -179°; O3-C4-C5-C6 177°; C4 on C5 equatorial", "relative_energy_kj_per_mol": 0.00}
{"conformer": "2", "shape": "C1-C2-O3-C4 179°; C2-O3-C4-C5 179°; O3-C4-C5-C6 -62°; C4 on C5 equatorial", "relative_energy_kj_per_mol": 1.10}
{"conformer": "3", "shape": "C1-C2-O3-C4 180°; C2-O3-C4-C5 -180°; O3-C4-C5-C6 61°; C4 on C5 equatorial", "relative_energy_kj_per_mol": 1.79}
{"conformer": "4", "shape": "C1-C2-O3-C4 -171°; C2-O3-C4-C5 -72°; O3-C4-C5-C6 -178°; C4 on C5 equatorial", "relative_energy_kj_per_mol": 4.26}
{"conformer": "5", "shape": "C1-C2-O3-C4 -77°; C2-O3-C4-C5 -179°; O3-C4-C5-C6 176°; C4 on C5 equatorial", "relative_energy_kj_per_mol": 5.35}

### c1ccc2cc3cc(SC4CCCC4)ccc3cc2c1

{"conformer": "1", "shape": "C7-C8-S9-C10 -8°; C8-S9-C10-C11 -71°", "relative_energy_kj_per_mol": 0.00}
{"conformer": "2", "shape": "C7-C8-S9-C10 -2°; C8-S9-C10-C11 -72°", "relative_energy_kj_per_mol": 0.77}
{"conformer": "3", "shape": "C7-C8-S9-C10 -121°; C8-S9-C10-C11 176°", "relative_energy_kj_per_mol": 1.42}
{"conformer": "4", "shape": "C7-C8-S9-C10 -130°; C8-S9-C10-C11 55°", "relative_energy_kj_per_mol": 3.69}
{"conformer": "5", "shape": "C7-C8-S9-C10 -91°; C8-S9-C10-C11 62°", "relative_energy_kj_per_mol": 4.82}

### COc1cc(OC(C)=O)nc([N+](=O)[O-])n1

{"conformer": "1", "shape": "C1-O2-C3-C4 -180°; C4-C5-O6-C7 -34°; C5-O6-C7-C8 179°; N10-C11-N12-O13 139°", "relative_energy_kj_per_mol": 0.00}
{"conformer": "2", "shape": "C1-O2-C3-C4 -179°; C4-C5-O6-C7 116°; C5-O6-C7-C8 168°; N10-C11-N12-O13 -38°", "relative_energy_kj_per_mol": 0.59}
{"conformer": "3", "shape": "C1-O2-C3-C4 -180°; C4-C5-O6-C7 -153°; C5-O6-C7-C8 33°; N10-C11-N12-O13 147°", "relative_energy_kj_per_mol": 8.80}

### C#CCOC(C)=N

{"conformer": "1", "shape": "C2-C3-O4-C5 -179°; C3-O4-C5-C6 -179°", "relative_energy_kj_per_mol": 0.00}
{"conformer": "2", "shape": "C2-C3-O4-C5 -81°; C3-O4-C5-C6 176°", "relative_energy_kj_per_mol": 2.33}
{"conformer": "3", "shape": "C2-C3-O4-C5 -72°; C3-O4-C5-C6 -177°", "relative_energy_kj_per_mol": 10.82}
{"conformer": "4", "shape": "C2-C3-O4-C5 180°; C3-O4-C5-C6 -180°", "relative_energy_kj_per_mol": 13.83}

### O=CCNC(=O)NCF

{"conformer": "1", "shape": "O1-C2-C3-N4 -2°; C2-C3-N4-C5 165°; C3-N4-C5-O6 7°; N4-C5-N7-C8 167°; C5-N7-C8-F9 -85°", "relative_energy_kj_per_mol": 0.00}
{"conformer": "2", "shape": "O1-C2-C3-N4 4°; C2-C3-N4-C5 -163°; C3-N4-C5-O6 -5°; N4-C5-N7-C8 -1°; C5-N7-C8-F9 -73°", "relative_energy_kj_per_mol": 1.56}
{"conformer": "3", "shape": "O1-C2-C3-N4 3°; C2-C3-N4-C5 100°; C3-N4-C5-O6 22°; N4-C5-N7-C8 18°; C5-N7-C8-F9 -80°", "relative_energy_kj_per_mol": 8.44}
{"conformer": "4", "shape": "O1-C2-C3-N4 -157°; C2-C3-N4-C5 -74°; C3-N4-C5-O6 -4°; N4-C5-N7-C8 5°; C5-N7-C8-F9 -72°", "relative_energy_kj_per_mol": 9.33}
{"conformer": "5", "shape": "O1-C2-C3-N4 18°; C2-C3-N4-C5 -85°; C3-N4-C5-O6 -145°; N4-C5-N7-C8 174°; C5-N7-C8-F9 -81°; hydrogen bond N7-H···O1 2.03 Å", "relative_energy_kj_per_mol": 16.35}

### CO[C@H](N)C(=O)NCCC#N

{"conformer": "1", "shape": "C1-O2-C3-N4 49°; O2-C3-N4-H16 93°; O2-C3-C5-O6 151°; C3-C5-N7-C8 179°; C5-N7-C8-C9 -72°; hydrogen bond N4-H···O6 2.18 Å", "relative_energy_kj_per_mol": 0.00}
{"conformer": "2", "shape": "C1-O2-C3-N4 -67°; O2-C3-N4-H16 175°; O2-C3-C5-O6 177°; C3-C5-N7-C8 177°; C5-N7-C8-C9 -73°", "relative_energy_kj_per_mol": 1.25}
{"conformer": "3", "shape": "C1-O2-C3-N4 -166°; O2-C3-N4-H16 -59°; O2-C3-C5-O6 -145°; C3-C5-N7-C8 -178°; C5-N7-C8-C9 71°", "relative_energy_kj_per_mol": 4.71}
{"conformer": "4", "shape": "C1-O2-C3-N4 -68°; O2-C3-N4-H16 172°; O2-C3-C5-O6 170°; C3-C5-N7-C8 -179°; C5-N7-C8-C9 -73°", "relative_energy_kj_per_mol": 5.11}
{"conformer": "5", "shape": "C1-O2-C3-N4 -156°; O2-C3-N4-H16 -50°; O2-C3-C5-O6 -33°; C3-C5-N7-C8 176°; C5-N7-C8-C9 76°", "relative_energy_kj_per_mol": 9.69}